Bond dissociation enthalpies, calculated (isolated molecules, 298.15 K, from a machine-learned potential, ±1.9 kJ/mol)

O=C(CF)OP(=O)(O)O:

bond	radicals formed	bond dissociation enthalpy (kJ/mol)
C-C	O=[C]OP(=O)(O)O + [CH2]F	387
C-H	O=C([CH]F)OP(=O)(O)O + [H]	390
C-O	O=[C]CF + [O]P(=O)(O)O	419
C-F	[CH2]C(=O)OP(=O)(O)O + [F]	432
O-P	[O]C(=O)CF + O=[P](O)O	466
O-H	[O]P(=O)(O)OC(=O)CF + [H]	489
O-P	O=C(CF)O[P](=O)O + [OH]	517

O=C(CO)OP(=O)(O)O:

bond	radicals formed	bond dissociation enthalpy (kJ/mol)
C-H	O=C([CH]O)OP(=O)(O)O + [H]	347
C-O	[CH2]C(=O)OP(=O)(O)O + [OH]	374
C-C	O=[C]OP(=O)(O)O + [CH2]O	386
C-O	O=[C]CO + [O]P(=O)(O)O	426
O-H	[O]CC(=O)OP(=O)(O)O + [H]	457
O-P	[O]C(=O)CO + O=[P](O)O	470
O-H	[O]P(=O)(O)OC(=O)CO + [H]	490
O-P	O=C(CO)O[P](=O)O + [OH]	525

C=C(C)CC(=O)S:

bond	radicals formed	bond dissociation enthalpy (kJ/mol)
C-C	[CH2]C(=C)C + O=[C]S	284
C-S	C=C(C)C[C]=O + [SH]	310
C-H	C=C(C)[CH]C(=O)S + [H]	350
S-H	C=C(C)CC(=O)[S] + [H]	365
C-H	[CH2]C(=C)CC(=O)S + [H]	372
C-C	C=[C]C + [CH2]C(=O)S	391
C-C	C=[C]CC(=O)S + [CH3]	421
C-H	[CH]=C(C)CC(=O)S + [H]	470

CC#CCC(=O)S:

bond	radicals formed	bond dissociation enthalpy (kJ/mol)
C-C	[CH2]C#CC + O=[C]S	288
C-S	CC#CC[C]=O + [SH]	315
C-H	CC#C[CH]C(=O)S + [H]	352
S-H	CC#CCC(=O)[S] + [H]	366
C-H	[CH2]C#CCC(=O)S + [H]	382
C-C	[C]#CC + [CH2]C(=O)S	496
C-C	[CH3] + [C]#CCC(=O)S	531

CC(=O)CCC(=O)S:

bond	radicals formed	bond dissociation enthalpy (kJ/mol)
C-S	CC(=O)CC[C]=O + [SH]	314
C-C	[CH2]C(C)=O + [CH2]C(=O)S	338
C-C	[CH2]CC(C)=O + O=[C]S	346
C-C	C[C]=O + [CH2]CC(=O)S	356
C-C	[CH3] + O=[C]CCC(=O)S	360
S-H	CC(=O)CCC(=O)[S] + [H]	372
C-H	CC(=O)[CH]CC(=O)S + [H]	390
C-H	CC(=O)C[CH]C(=O)S + [H]	393
C-H	[CH2]C(=O)CCC(=O)S + [H]	405

CC(C)(C)CC(=O)S:

bond	radicals formed	bond dissociation enthalpy (kJ/mol)
C-S	CC(C)(C)C[C]=O + [SH]	308
C-C	[CH2]C(C)(C)C + O=[C]S	341
C-C	C[C](C)C + [CH2]C(=O)S	343
C-C	[CH3] + C[C](C)CC(=O)S	361
S-H	CC(C)(C)CC(=O)[S] + [H]	370
C-H	CC(C)(C)[CH]C(=O)S + [H]	390
C-H	[CH2]C(C)(C)CC(=O)S + [H]	430

CC(C)CC(=O)S:

bond	radicals formed	bond dissociation enthalpy (kJ/mol)
C-S	CC(C)C[C]=O + [SH]	312
C-C	[CH2]C(C)C + O=[C]S	343
C-C	C[CH]C + [CH2]C(=O)S	350
C-C	[CH3] + C[CH]CC(=O)S	371
S-H	CC(C)CC(=O)[S] + [H]	371
C-H	CC(C)[CH]C(=O)S + [H]	394
C-H	C[C](C)CC(=O)S + [H]	404
C-H	[CH2]C(C)CC(=O)S + [H]	427

CN(C)CC(=O)S:

bond	radicals formed	bond dissociation enthalpy (kJ/mol)
C-C	[CH2]N(C)C + O=[C]S	308
C-S	CN(C)C[C]=O + [SH]	311
C-N	C[N]C + [CH2]C(=O)S	315
C-N	[CH3] + C[N]CC(=O)S	332
C-H	CN(C)[CH]C(=O)S + [H]	335
S-H	CN(C)CC(=O)[S] + [H]	356
C-H	[CH2]N(C)CC(=O)S + [H]	392